## Heats of reaction (calculated, gas phase, 298.15 K, machine-learned potential, ±2 kJ/mol)

reaction: type | reaction enthalpy (kJ/mol) | Gibbs energy of reaction (kJ/mol) | log10 K
C=C(C)C(O)C=CCN + BrBr (bromine) = CC(Br)(CBr)C(O)C=CCN: addition of bromine to the C=C bond | -127 | -81 | 14.2
C=CC(O)B(O)O + Br (hydrogen bromide) = OB(O)C(O)CCBr: addition of hydrogen bromide to the C=C bond | -72 | -27 | 4.8